Computed bond dissociation enthalpies of CC(C)CNCN (gas phase, 298.15 K, from a machine-learned potential, ±0.4 kcal/mol)

bond  radicals formed                       bond dissociation enthalpy (kcal/mol)
C-N   CC(C)C[NH] + [CH2]N                   77.4
C-N   [CH2]NCC(C)C + amino radical, [NH2]   80.2
C-C   isopropyl radical, C[CH]C + [CH2]NCN  80.2
C-N   [CH2]C(C)C + [NH]CN                   81.9
C-C   methyl radical, [CH3] + C[CH]CNCN     88.4
C-H   CC(C)CN[CH]N + hydrogen atom, [H]     90.6
C-H   CC(C)[CH]NCN + hydrogen atom, [H]     91.1
N-H   CC(C)C[N]CN + hydrogen atom, [H]      93.0
C-H   C[C](C)CNCN + hydrogen atom, [H]      96.8
N-H   CC(C)CNC[NH] + hydrogen atom, [H]     99.7
C-H   [CH2]C(C)CNCN + hydrogen atom, [H]    101.6